Tautomers, calculated (isolated molecules, 298.15 K, ±4 kJ/mol)

tautomer A	tautomer B	ΔH (A to B) (kJ/mol)	ΔG (A to B) (kJ/mol)
OC(=C1CO1)c1ccncc1	O=C(c1ccncc1)C1CO1	-66.7	-66.0
Cc1[nH]c(P(C)C(CN)C(F)F)cc(=NO)c1C(O)P(C)C	Cc1nc(P(C)C(CN)C(F)F)cc(NO)c1C(O)P(C)C	-4.4	-9.9
C=C1NC(P(C)C(CN)C(F)F)=CC(NO)=C1C(O)P(C)C	Cc1nc(P(C)C(CN)C(F)F)cc(NO)c1C(O)P(C)C	-103.3	-108.4